Calculated vibrations (isolated molecules, harmonic):

**COC(=O)[C@@H]1CSCC[C@@H]1N(C)c1ccc(/C=N/OCCO)cc1, C17H24N2O4S**

Vibrational wavenumbers, cm⁻¹: 13, 17, 36, 48, 51, 67, 70, 89, 100, 135, 145, 150, 155, 169, 176, 176, 206, 229, 246, 271, 289, 300, 304, 339, 352, 356, 373, 407, 419, 434, 453, 475, 482, 529, 532, 546, 553, 574, 622, 646, 660, 685, 725, 737, 780, 789, 817, 827, 830, 842, 854, 889, 910, 942, 947, 954, 968, 976, 978, 1004, 1009, 1023, 1039, 1052, 1072, 1093, 1110, 1119, 1140, 1142, 1150, 1156, 1186, 1188, 1206, 1214, 1226, 1234, 1245, 1248, 1250, 1261, 1279, 1299, 1307, 1331, 1334, 1353, 1365, 1370, 1378, 1384, 1389, 1408, 1416, 1434, 1463, 1466, 1470, 1476, 1477, 1482, 1483, 1492, 1497, 1501, 1505, 1508, 1529, 1565, 1599, 1659, 1665, 1791, 3010, 3015, 3020, 3033, 3037, 3044, 3045, 3046, 3067, 3074, 3085, 3109, 3118, 3118, 3125, 3135, 3150, 3172, 3182, 3192, 3206, 3215, 3233, 3745
Zero-point energy: 251.4 kcal/mol
Entropy at 298.15 K (vibrations below 60 cm^-1 counted as 60): 691.8 J/(mol K)
Rotational constants (GHz): 0.383, 0.085, 0.081

**COC(=O)[C@@H]1CSCC[C@@H]1N(C)c1ccc(/C=N\OCCO)cc1, C17H24N2O4S**

Vibrational wavenumbers, cm⁻¹: 16, 21, 34, 43, 49, 61, 68, 89, 105, 113, 136, 143, 155, 163, 174, 179, 219, 225, 241, 253, 267, 288, 306, 313, 329, 350, 361, 372, 393, 428, 453, 468, 502, 509, 529, 542, 582, 589, 639, 644, 685, 724, 728, 740, 782, 790, 818, 823, 831, 839, 854, 904, 909, 913, 936, 953, 964, 979, 988, 1003, 1009, 1024, 1040, 1052, 1072, 1096, 1110, 1128, 1140, 1149, 1152, 1168, 1186, 1188, 1211, 1213, 1224, 1232, 1239, 1242, 1244, 1259, 1275, 1278, 1308, 1316, 1325, 1334, 1352, 1360, 1367, 1376, 1383, 1405, 1414, 1432, 1461, 1466, 1474, 1475, 1476, 1482, 1496, 1497, 1501, 1508, 1508, 1513, 1527, 1556, 1596, 1655, 1666, 1790, 3014, 3015, 3024, 3032, 3036, 3039, 3042, 3046, 3062, 3066, 3081, 3095, 3107, 3123, 3133, 3149, 3155, 3170, 3180, 3194, 3208, 3229, 3248, 3859
Zero-point energy: 251.3 kcal/mol
Entropy at 298.15 K (vibrations below 60 cm^-1 counted as 60): 697.4 J/(mol K)
Rotational constants (GHz): 0.337, 0.099, 0.090

**COC(=O)[C@@H]1CSCC[C@H]1N(C)c1ccc(/C=N\OCCO)cc1, C17H24N2O4S**

Vibrational wavenumbers, cm⁻¹: 14, 20, 35, 38, 46, 68, 78, 96, 108, 116, 123, 136, 162, 171, 188, 201, 221, 243, 244, 255, 287, 303, 307, 319, 341, 362, 380, 404, 420, 421, 448, 467, 496, 514, 521, 541, 580, 583, 642, 697, 702, 729, 738, 760, 776, 792, 813, 815, 821, 827, 876, 882, 914, 916, 922, 956, 964, 979, 981, 993, 1004, 1026, 1032, 1064, 1086, 1090, 1105, 1118, 1129, 1140, 1146, 1164, 1167, 1184, 1192, 1211, 1221, 1229, 1241, 1248, 1250, 1261, 1282, 1302, 1306, 1320, 1332, 1351, 1355, 1367, 1375, 1378, 1390, 1394, 1407, 1426, 1460, 1468, 1468, 1470, 1476, 1478, 1483, 1484, 1493, 1503, 1505, 1506, 1532, 1557, 1598, 1654, 1669, 1784, 3008, 3018, 3038, 3042, 3050, 3059, 3062, 3076, 3086, 3087, 3092, 3107, 3114, 3116, 3118, 3149, 3155, 3163, 3170, 3181, 3223, 3231, 3259, 3746
Zero-point energy: 251.6 kcal/mol
Entropy at 298.15 K (vibrations below 60 cm^-1 counted as 60): 688.6 J/(mol K)
Rotational constants (GHz): 0.449, 0.095, 0.091

**COC(=O)[C@@H]1CSCCN(C(C)C)C1, C10H19NO2S**

Vibrational wavenumbers, cm⁻¹: 31, 54, 70, 76, 97, 144, 148, 164, 214, 226, 228, 241, 257, 290, 318, 336, 358, 379, 412, 452, 485, 493, 579, 671, 695, 722, 775, 825, 854, 867, 915, 921, 928, 949, 967, 983, 1024, 1048, 1061, 1092, 1135, 1147, 1158, 1185, 1189, 1197, 1209, 1218, 1230, 1239, 1283, 1299, 1312, 1332, 1351, 1358, 1366, 1387, 1403, 1409, 1428, 1435, 1457, 1478, 1487, 1490, 1492, 1496, 1498, 1508, 1509, 1512, 1518, 1788, 2947, 2983, 3033, 3036, 3040, 3048, 3050, 3062, 3066, 3080, 3108, 3112, 3114, 3115, 3116, 3126, 3136, 3148, 3180
Zero-point energy: 180.6 kcal/mol
Entropy at 298.15 K (vibrations below 60 cm^-1 counted as 60): 525.6 J/(mol K)
Rotational constants (GHz): 0.708, 0.454, 0.310

**COC(=O)[C@@H]1CSc2nc(O)[nH]c2C[C@H]1OC(F)(F)F, C10H11F3N2O4S**

Vibrational wavenumbers, cm⁻¹: 11, 34, 47, 56, 65, 74, 127, 150, 165, 173, 197, 206, 221, 248, 266, 304, 312, 349, 366, 392, 422, 458, 470, 472, 474, 499, 524, 598, 604, 623, 651, 664, 690, 697, 723, 758, 782, 818, 858, 860, 913, 954, 964, 1014, 1052, 1060, 1068, 1119, 1150, 1177, 1186, 1186, 1214, 1218, 1224, 1247, 1251, 1255, 1273, 1287, 1327, 1340, 1363, 1377, 1396, 1423, 1447, 1457, 1479, 1482, 1498, 1508, 1563, 1618, 1635, 1785, 3022, 3057, 3069, 3080, 3102, 3109, 3139, 3154, 3186, 3671, 3823
Zero-point energy: 140.6 kcal/mol
Entropy at 298.15 K (vibrations below 60 cm^-1 counted as 60): 586.2 J/(mol K)
Rotational constants (GHz): 0.329, 0.287, 0.176

**COC(=O)[C@@H]1CSc2ncnnc2C1, C8H9N3O2S**

Vibrational wavenumbers, cm⁻¹: 42, 52, 72, 118, 152, 175, 200, 262, 288, 326, 349, 360, 411, 429, 474, 538, 567, 607, 668, 688, 710, 787, 828, 854, 893, 918, 933, 970, 1008, 1055, 1060, 1092, 1144, 1165, 1185, 1187, 1216, 1220, 1240, 1260, 1284, 1329, 1336, 1391, 1404, 1434, 1467, 1477, 1487, 1497, 1508, 1541, 1565, 1800, 3048, 3056, 3068, 3073, 3123, 3137, 3153, 3184, 3209
Zero-point energy: 108.7 kcal/mol
Entropy at 298.15 K (vibrations below 60 cm^-1 counted as 60): 462.4 J/(mol K)
Rotational constants (GHz): 1.152, 0.466, 0.431